Reaction enthalpies from bond strengths (calculated, gas phase, 298.15 K, bond dissociation enthalpies in kcal/mol, machine-learned potential, ±0.5 kcal/mol)

C=CN(N)C(=O)O + ClCl -> NN(Cl)C(=O)O + C=CCl; broken N-C in C=CN(N)C(=O)O 82.7, Cl-Cl in ClCl 57.8; formed N-Cl in NN(Cl)C(=O)O 36.2, C-Cl in C=CCl 94.6; ΔH 140.5 - 130.8 = 9.7 kcal/mol